## Geometry, computed (gas phase, Å, at the energy minimum)

### C1C[C@@H]2CCC[C@@]23CCN[C@@H]3C1, C11H19N

31
C1C[C@@H]2CCC[C@@]23CCN[C@@H]3C1
C -0.205 2.142 1.308
H -2.023 -1.152 -1.030
C 0.229 2.190 -0.161
H 1.957 0.091 -0.064
H -0.297 0.771 2.976
H 1.311 2.086 -0.254
H -1.636 -0.393 1.321
H -1.558 1.224 -0.726
C -0.475 1.060 -0.877
C -0.959 -1.183 -1.274
C -0.690 -0.488 -2.629
C -0.176 -0.311 -0.289
H 0.053 -1.031 -3.213
C 1.301 -0.746 -0.293
C 1.393 -1.823 0.814
H -0.041 3.152 -0.603
H 2.262 -1.652 1.447
H -0.584 1.569 -2.869
H -1.603 -0.435 -3.225
H -1.277 2.354 1.363
N -0.165 0.857 -2.288
C -0.550 -0.403 1.187
C 0.078 -1.726 1.626
H 1.152 0.631 2.009
H 1.606 -1.123 -1.268
H -0.643 -2.226 -1.277
C 0.070 0.780 1.948
H 0.298 2.924 1.878
H -0.585 -2.554 1.372
H 1.509 -2.819 0.389
H 0.248 -1.765 2.702

Rotational constants (GHz): 1.271, 1.067, 0.719

### C1C[C@@H]2CCC[C@]23CCN[C@H]3C1, C11H19N

31
C1C[C@@H]2CCC[C@]23CCN[C@H]3C1
H 2.202 -0.601 1.122
C -1.117 0.956 -1.700
C 0.280 0.790 -1.153
C 0.334 -0.201 0.002
H -0.686 2.038 1.206
C 1.736 0.166 0.504
C -1.456 1.336 0.877
H 1.278 -2.120 -0.565
C 0.328 -1.720 -0.210
H 0.091 -0.592 2.697
C -0.630 -1.026 2.004
H -1.513 -1.314 2.572
H 1.361 -0.381 -2.401
H -1.684 -0.626 0.263
H 1.727 1.099 1.070
H -2.297 1.444 1.563
H 0.498 1.764 -0.694
H 3.119 1.247 -0.824
H -0.709 -3.065 1.187
H -1.126 1.567 -2.602
H 3.138 -0.492 -1.078
C 2.493 0.357 -0.858
C -0.928 -0.084 0.850
H -1.876 2.743 -0.730
H -2.981 1.388 -0.666
H 0.888 -2.595 1.727
N 1.478 0.517 -1.944
H -0.448 -2.019 -0.918
C -0.010 -2.231 1.229
H -1.560 -0.009 -1.956
C -1.930 1.665 -0.573

Rotational constants (GHz): 1.165, 1.112, 0.725

### C1C[C@@H]2CCC[C@@]23CCNC[C@H]3C1, C12H21N

34
C1C[C@@H]2CCC[C@@]23CCNC[C@H]3C1
H -0.738 2.101 -2.367
N -1.069 0.059 -2.582
H 0.055 -2.340 -0.483
H -2.436 0.914 -0.671
H 2.218 -2.134 0.779
C 1.643 -0.477 2.035
H -1.456 -1.446 -0.368
C -1.954 0.843 1.442
H 0.546 -1.325 -2.662
C -0.430 -1.393 -0.739
H -1.881 2.439 -0.014
C -0.287 1.163 -2.038
C -0.470 -1.228 -2.252
H 2.053 -0.788 -1.279
H 1.725 -1.056 2.955
H -2.450 -0.131 1.412
H -1.152 0.155 -3.584
H 2.011 0.531 2.246
H -1.075 -2.018 -2.695
H 0.361 1.890 -0.144
C 1.824 -0.316 -0.325
H 2.241 0.694 -0.358
H -0.091 1.632 2.181
C 0.203 -0.398 1.519
C 0.304 -0.240 -0.037
H -2.626 1.515 1.978
C -0.636 0.683 2.185
H 3.499 -0.936 0.949
H -0.804 0.424 3.233
C 2.420 -1.063 0.864
H -0.286 -1.359 1.715
H 0.753 1.150 -2.397
C -1.717 1.359 0.016
C -0.296 1.096 -0.512

Rotational constants (GHz): 1.124, 0.833, 0.594

### C1C[C@@H]2CCC[C@@]23CCNCN[C@@H]3C1, C12H22N2

36
C1C[C@@H]2CCC[C@@]23CCNCN[C@@H]3C1
C -2.182 -1.251 0.038
C -0.608 -0.264 2.619
H 2.421 1.457 0.703
H 1.836 -1.414 -0.155
H -1.831 -1.435 -2.075
H 2.763 -0.011 -1.779
H -1.550 -2.238 2.343
H 1.819 1.616 -2.862
C 0.126 -0.176 0.282
C -0.082 0.474 -1.100
C -2.281 -0.718 -1.382
H 0.425 1.457 1.704
C -0.326 0.711 1.454
H 3.613 0.179 0.546
H -1.537 -0.004 3.124
H -1.600 1.000 -2.507
H -2.033 1.348 -0.839
N 0.571 1.780 -1.130
C 1.605 -0.547 0.476
H -0.309 -2.286 -0.073
H -0.034 2.473 -1.551
H 2.267 2.820 -1.646
C -1.549 0.611 -1.487
H 0.178 -0.213 3.372
H -1.229 1.260 1.189
C -0.679 -1.679 1.999
C -0.734 -1.445 0.485
C 2.649 0.532 0.174
H 1.754 -0.876 1.508
H -3.324 -0.601 -1.677
H -2.681 -0.552 0.717
H 0.200 -2.263 2.270
C 1.874 1.810 -1.782
H 0.377 -0.194 -1.847
H -2.710 -2.203 0.133
N 2.803 0.843 -1.243

Rotational constants (GHz): 1.056, 0.648, 0.487

### C1C[C@@H]2CCC[C@@]23CCNCN[C@H]3C1, C12H22N2

36
C1C[C@@H]2CCC[C@@]23CCNCN[C@H]3C1
H 0.373 3.508 -0.077
H -1.214 3.311 0.623
C -0.625 1.640 -0.650
H 1.404 2.250 1.600
H -1.145 -1.856 1.964
H 1.871 1.524 -0.536
H 0.741 -0.035 1.925
C -1.372 0.282 1.996
C -1.843 -1.104 1.585
C 1.980 -0.158 -1.855
H 1.434 -3.443 -1.466
H -0.227 -2.864 -0.115
C 0.327 2.090 1.587
C 1.582 0.470 -0.514
C -0.563 -0.911 -0.594
H 2.194 0.001 0.261
C 1.099 -2.413 -1.576
C 0.095 0.392 -0.105
C 0.007 0.601 1.423
C -1.916 -1.172 0.066
H -1.332 0.377 3.083
H -0.746 -0.799 -1.673
C -0.306 2.773 0.352
H 2.886 0.333 -2.212
H -2.099 1.023 1.645
N 0.327 -2.061 -0.383
H -2.639 -0.433 -0.284
H -2.283 -2.145 -0.271
H -0.296 1.875 -1.664
H -2.820 -1.323 2.018
H -1.702 1.472 -0.700
H -0.067 2.482 2.525
H 0.472 -2.350 -2.476
N 2.258 -1.590 -1.813
H 1.214 0.016 -2.615
H 2.932 -1.762 -1.076

Rotational constants (GHz): 1.039, 0.661, 0.484